**Computed geometry (gas phase, Å, at the energy minimum)**

28
C8H16N2O2
H 3.4541 0.3121 -1.9028
C 3.5015 -0.3434 -1.0284
H -0.2456 0.9950 1.7298
C -2.8877 1.2767 1.3250
H 0.0713 -1.5462 0.2732
C -1.4506 1.3570 -0.7137
N 2.2061 -0.8272 -0.6447
H -2.3053 1.6494 -1.3254
H -2.4138 2.1736 1.7259
C 4.4081 -1.4927 -1.3539
C -0.7220 0.0982 1.3375
H 3.9669 0.2505 -0.2348
C 1.4198 -0.0269 0.1547
O 1.6985 1.1400 0.3733
H -3.2406 0.6742 2.1637
O 4.0904 -2.6507 -1.2225
H -3.4894 -0.4927 -0.6593
H -1.9512 -1.3358 -0.7352
C -2.6074 -0.7626 -0.0777
H -3.7571 1.5853 0.7437
C -1.9135 0.4898 0.4530
H -2.9290 -1.4106 0.7400
N 0.3161 -0.6542 0.6643
H -1.0849 -0.4910 2.1830
H 5.4073 -1.2169 -1.7260
H -0.9516 2.2579 -0.3578
H 2.1591 -1.8282 -0.5323
H -0.7493 0.8193 -1.3523
SMILES: CC(C)(C)CNC(=O)NCC=O

30
C8H18N2O2
H 0.8214 3.7866 0.9014
O -1.6710 -3.8394 -1.0755
O -0.8669 -1.4368 0.0280
C -1.0546 1.7808 1.0771
H 1.6690 1.9142 3.2030
H 2.2562 2.7600 0.8758
H -1.4639 2.7610 1.3247
H 1.0604 2.6562 -0.4273
H 0.4528 -0.4171 1.6794
C 1.1886 2.7918 0.6475
H 2.0445 0.3006 1.4050
H -0.6987 -2.0798 -3.7426
H 0.0803 1.2013 3.5057
C 0.0020 -0.9812 -0.7084
H -1.5132 -4.1553 -3.0575
C -0.9772 -3.6122 -2.2779
C 0.4282 1.7249 1.4294
H -1.4682 -3.0973 -0.4855
H -1.8816 -1.6834 -2.4894
N 0.8953 -0.0397 -0.2887
H -1.2103 1.6072 0.0124
H -1.6148 1.0218 1.6228
H 0.7471 -0.8436 -2.5941
C 0.6141 1.9557 2.9261
H 0.0439 -4.0082 -2.2326
C 0.9935 0.3367 1.1089
H 1.6556 0.1969 -0.8985
H 0.2298 2.9350 3.2126
N 0.1470 -1.3921 -2.0056
C -0.9094 -2.1447 -2.6759
SMILES: CC(C)(C)CNC(=O)NCCO

27
C7H16N2OS
S 2.7020 -2.7195 1.8593
H -3.0760 0.8030 -0.3763
H -1.1647 0.5996 -2.0192
H 0.1399 0.3689 1.5147
C -2.3513 0.8106 0.4407
H 2.3761 -4.2350 0.0755
C 1.0544 -1.2882 -0.6348
H -1.6089 3.4461 0.2742
H -1.9169 2.8409 -1.3548
O 2.0427 -0.5747 -0.6318
C -1.2140 2.8122 -0.5202
C 2.3769 -3.1495 0.1171
H -0.4072 1.9849 1.9671
H 0.4845 0.9888 -1.5184
H 3.1875 -2.7670 -0.4918
N 1.1327 -2.6578 -0.4149
H -0.2690 3.2415 -0.8560
H -0.9326 -1.5033 -1.0267
H 2.8990 -1.4183 1.6161
C -1.0143 1.3857 -0.0171
H 0.3125 -3.0652 0.0055
H -2.2338 -0.2094 0.8088
H -2.7668 1.4093 1.2516
C -0.4604 0.5610 -1.1852
N -0.2084 -0.8294 -0.8619
H 0.9403 1.7840 0.8349
C -0.0241 1.3808 1.1435
SMILES: CC(C)(C)CNC(=O)NCS